Geometry, calculated (gas phase, Å, at the energy minimum)

22
C7H11NO3
H 0.15 5.15 -0.17
H -1.95 -3.73 0.96
O 0.84 1.97 0.22
H -1.95 -2.23 1.87
H 1.41 4.42 0.87
C 0.47 3.08 -0.50
O 0.23 3.07 -1.67
O -1.48 -1.25 -0.93
H -0.29 4.10 1.20
C 0.87 0.78 -0.46
C -2.11 -2.65 0.88
C 1.28 -1.48 -0.59
H 2.28 -1.90 -0.56
H 0.98 -1.34 -1.63
H -3.13 -2.45 0.56
N 1.31 -0.23 0.16
H 0.48 0.81 -1.47
H 0.55 -2.52 1.15
C -1.13 -2.03 -0.07
C 0.43 4.28 0.41
C 0.32 -2.44 0.09
H 0.42 -3.44 -0.33

Structure: CC(=O)CC/N=C/OC(C)=O

19
C6H8N2O3
H -1.75 -2.59 -1.08
H 1.65 0.01 0.36
H 0.01 1.35 2.04
H 1.52 0.58 -1.30
C 0.16 2.02 1.20
C 1.52 2.56 1.24
H 1.06 -1.88 -1.02
C -0.09 1.19 -0.05
C -0.61 -1.61 0.28
O -1.13 1.31 -0.67
N -1.57 -2.47 -0.10
H -2.23 -2.78 0.58
N 2.60 2.96 1.25
C 0.96 0.18 -0.45
O -0.42 -1.03 -2.09
O -0.42 -1.25 1.43
H -0.97 -0.25 -2.01
H -0.57 2.83 1.24
C 0.29 -1.12 -0.87

Structure: N#CCC(=O)C[C@H](O)C(N)=O

24
C10H8BrNO4
H -1.33 -0.88 -1.03
N 2.56 -2.57 -2.77
H -3.40 2.02 1.72
C -0.25 -0.84 -1.04
Br -2.52 2.76 4.53
C -0.26 1.02 0.67
H 3.62 -0.77 -1.14
C -2.32 1.93 1.78
H -2.17 1.25 -0.26
C 2.54 -0.77 -1.10
C -1.78 0.98 0.73
O 3.77 -2.51 -2.76
H -0.08 -2.42 -2.51
C 1.82 -1.66 -1.89
C 1.84 0.09 -0.27
C 0.44 0.06 -0.24
H -2.10 -0.04 0.93
C -2.00 1.45 3.17
H 2.35 0.80 0.36
C 0.44 -1.71 -1.88
O 1.90 -3.34 -3.47
H -1.90 2.93 1.67
O -1.53 0.42 3.48
O 0.36 1.82 1.32

Structure: O=C(Br)CCC(=O)c1ccc([N+](=O)[O-])cc1